**Calculated electron affinities of radicals (isolated molecules, 298.15 K, from a machine-learned potential, ±2 kJ/mol)**

radical: anion | electron affinity (kJ/mol)
- [S]c1cocc1S: [S-]c1cocc1S | 244.7
- [C]#Cc1cscc1C: [C-]#Cc1cscc1C | 301.6
- [C]#Cc1cscc1-c1ccccc1: [C-]#Cc1cscc1-c1ccccc1 | 314.1
- [C]#Cc1cscc1C(=O)OC: [C-]#Cc1cscc1C(=O)OC | 315.6
- [C]#Cc1cscc1Br: [C-]#Cc1cscc1Br | 321.4
- [C]#Cc1cscc1C#N: [C-]#Cc1cscc1C#N | 343.2
- C#Cc1cscc1C([O])=O: C#Cc1cscc1C(=O)[O-] | 354.4
- [C]#Cc1cscc1C(=O)O: [C-]#Cc1cscc1C(=O)O | 387.6